Computed bond lengths and angles (isolated molecules, atoms numbered as in the SMILES, hydrogens last):

CC(=O)O[C@@H](C=O)Cc1ccc(C(F)(F)F)cc1

bond: length (Å)
C1-C2: 1.497
C2=O3: 1.203
C2-O4: 1.352
O4-C5: 1.431
C5-C6: 1.515
C6=O7: 1.204
C5-C8: 1.527
C8-C9: 1.504
C9:C10: 1.395
C10:C11: 1.388
C11:C12: 1.390
C12-C13: 1.499
C13-F14: 1.342
C13-F15: 1.338
C13-F16: 1.337
C12:C17: 1.390
C17:C18: 1.389
C18:C9: 1.395

angle: value (degrees)
C1-C2-O3: 126.2
C1-C2-O4: 110.7
O3-C2-O4: 123.1
C2-O4-C5: 116.0
O4-C5-C6: 105.0
O4-C5-C8: 113.0
C6-C5-C8: 113.3
C5-C6-O7: 123.2
C5-C8-C9: 113.1
C8-C9-C10: 120.0
C8-C9-C18: 121.2
C10-C9-C18: 118.8
C9-C10-C11: 120.9
C10-C11-C12: 119.5

N#CC/C=C(/c1ccc(C#N)cc1)C1CC1

bond: length (Å)
N1#C2: 1.156
C2-C3: 1.466
C3-C4: 1.504
C4=C5: 1.341
C5-C6: 1.482
C6:C7: 1.399
C7:C8: 1.386
C8:C9: 1.396
C9-C10: 1.434
C10#N11: 1.158
C9:C12: 1.396
C12:C13: 1.386
C5-C14: 1.495
C14-C15: 1.508
C15-C16: 1.500
C13:C6: 1.399
C16-C14: 1.504

angle: value (degrees)
N1-C2-C3: 178.4
C2-C3-C4: 111.0
C3-C4-C5: 124.9
C4-C5-C6: 120.0
C4-C5-C14: 122.6
C6-C5-C14: 117.3
C5-C6-C7: 121.5
C5-C6-C13: 120.0
C7-C6-C13: 118.5
C6-C7-C8: 121.0
C7-C8-C9: 119.8
C8-C9-C10: 120.0
C8-C9-C12: 119.9
C10-C9-C12: 120.0

N#CC/C=C(\c1ccc(C#N)cc1)C1CC1

bond: length (Å)
N1#C2: 1.156
C2-C3: 1.466
C3-C4: 1.506
C4=C5: 1.338
C5-C6: 1.485
C6:C7: 1.397
C7:C8: 1.388
C8:C9: 1.395
C9-C10: 1.434
C10#N11: 1.158
C9:C12: 1.397
C12:C13: 1.386
C5-C14: 1.489
C14-C15: 1.508
C15-C16: 1.504
C13:C6: 1.398
C16-C14: 1.498

angle: value (degrees)
N1-C2-C3: 178.1
C2-C3-C4: 111.4
C3-C4-C5: 125.2
C4-C5-C6: 122.5
C4-C5-C14: 122.2
C6-C5-C14: 115.2
C5-C6-C7: 120.8
C5-C6-C13: 120.3
C7-C6-C13: 118.9
C6-C7-C8: 120.8
C7-C8-C9: 119.7
C8-C9-C10: 120.1
C8-C9-C12: 120.1
C10-C9-C12: 119.7

O=C(O)CCOC(=S)CCl

bond: length (Å)
O1=C2: 1.202
C2-O3: 1.346
C2-C4: 1.506
C4-C5: 1.506
C5-O6: 1.434
O6-C7: 1.325
C7=S8: 1.626
C7-C9: 1.503
C9-Cl10: 1.784

angle: value (degrees)
O1-C2-O3: 123.1
O1-C2-C4: 125.4
O3-C2-C4: 111.5
C2-C4-C5: 111.9
C4-C5-O6: 106.2
C5-O6-C7: 118.1
O6-C7-S8: 126.6
O6-C7-C9: 110.1
S8-C7-C9: 123.3
C7-C9-Cl10: 110.5

C(=N\c1cccc2[nH]cnc12)/c1cnon1

bond: length (Å)
C1=N2: 1.282
N2-C3: 1.403
C3:C4: 1.391
C4:C5: 1.401
C5:C6: 1.384
C6:C7: 1.393
C7:N8: 1.378
N8:C9: 1.363
C9:N10: 1.306
N10:C11: 1.388
C1-C12: 1.456
C12:C13: 1.423
C13:N14: 1.298
N14:O15: 1.375
O15:N16: 1.363
C11:C3: 1.412
N16:C12: 1.307
C11:C7: 1.404

angle: value (degrees)
N2-C1-C12: 117.5
C1-N2-C3: 120.7
N2-C3-C4: 116.0
N2-C3-C11: 127.2
C4-C3-C11: 116.8
C3-C4-C5: 122.6
C4-C5-C6: 121.3
C5-C6-C7: 116.2
C6-C7-N8: 131.6
C6-C7-C11: 123.7
N8-C7-C11: 104.7
C7-N8-C9: 107.0
N8-C9-N10: 113.4
C9-N10-C11: 104.7

COC(CBr)(OC)c1ccc([N+](=O)[O-])cc1

bond: length (Å)
C1-O2: 1.423
O2-C3: 1.411
C3-C4: 1.530
C4-Br5: 1.931
C3-O6: 1.395
O6-C7: 1.421
C3-C8: 1.519
C8:C9: 1.395
C9:C10: 1.386
C10:C11: 1.387
C11-N12: 1.469
N12=O13: 1.222
N12-O14: 1.223
C11:C15: 1.384
C15:C16: 1.390
C16:C8: 1.391

angle: value (degrees)
C1-O2-C3: 114.3
O2-C3-C4: 102.0
O2-C3-O6: 111.8
O2-C3-C8: 111.5
C4-C3-O6: 113.6
C4-C3-C8: 111.0
O6-C3-C8: 107.0
C3-C4-Br5: 112.1
C3-O6-C7: 115.3
C3-C8-C9: 118.5
C3-C8-C16: 121.7
C9-C8-C16: 119.8
C8-C9-C10: 120.7
C9-C10-C11: 118.3